## Calculated conformers (gas phase, atoms numbered as in the SMILES, hydrogens last, from a machine-learned potential, ±0.4 kJ/mol)

### CN1CCO[C@H](C(N)=O)C1

| conformer | shape | relative energy (kJ/mol) |
| --- | --- | --- |
| 1 | O5-C6-C7-N8 2°; C6-C7-N8-H19 -180°; C1 on N2 equatorial; C7 on C6 equatorial | 0.0 |
| 2 | O5-C6-C7-N8 -5°; C6-C7-N8-H19 5°; C1 on N2 axial; C7 on C6 equatorial | 15.1 |

### CN1CCO[C@H](CO)C1

| conformer | shape | relative energy (kJ/mol) |
| --- | --- | --- |
| 1 | O5-C6-C7-O8 59°; C6-C7-O8-H20 -49°; C1 on N2 equatorial; C7 on C6 equatorial | 0.0 |
| 2 | O5-C6-C7-O8 -59°; C6-C7-O8-H20 52°; C1 on N2 equatorial; C7 on C6 equatorial | 0.9 |
| 3 | O5-C6-C7-O8 175°; C6-C7-O8-H20 -71°; C1 on N2 equatorial; C7 on C6 equatorial | 8.6 |
| 4 | O5-C6-C7-O8 177°; C6-C7-O8-H20 -177°; C1 on N2 equatorial; C7 on C6 equatorial | 8.7 |
| 5 | O5-C6-C7-O8 73°; C6-C7-O8-H20 -164°; C1 on N2 equatorial; C7 on C6 equatorial | 14.5 |

### CN1CCO[C@H](Cc2ccccc2)C1

| conformer | shape | relative energy (kJ/mol) |
| --- | --- | --- |
| 1 | O5-C6-C7-C8 175°; C6-C7-C8-C9 -73°; C1 on N2 equatorial; C7 on C6 equatorial | 0.0 |
| 2 | O5-C6-C7-C8 66°; C6-C7-C8-C9 -85°; C1 on N2 equatorial; C7 on C6 equatorial | 2.1 |
| 3 | O5-C6-C7-C8 70°; C6-C7-C8-C9 101°; C1 on N2 equatorial; C7 on C6 equatorial | 2.3 |
| 4 | O5-C6-C7-C8 -70°; C6-C7-C8-C9 72°; C1 on N2 equatorial; C7 on C6 equatorial | 2.7 |
| 5 | O5-C6-C7-C8 65°; C6-C7-C8-C9 -82°; C1 on N2 axial; C7 on C6 equatorial | 17.8 |